Calculated tautomeric equilibria (isolated molecules, 298.15 K, ±0.4 kcal/mol)

tautomer A                      tautomer B      ΔH (A to B) (kcal/mol)  ΔG (A to B) (kcal/mol)  B at equilibrium (%)
carbamoyloxirane (NC(=O)C1CO1)  NC(O)=C1CO1     40.0                    39.2                    <1
carbamoyloxirane (NC(=O)C1CO1)  N=C(O)C1CO1     12.6                    12.8                    <1
CC(=O)CC1COCO1                  CC(O)=CC1COCO1  8.6                     9.6                     <1
CC(=O)CC1COCO1                  C=C(O)CC1COCO1  11.0                    12.4                    <1
CC(=O)OC1COCO1                  C=C(O)OC1COCO1  24.8                    25.4                    <1
COC(=O)C1COCO1                  COC(O)=C1COCO1  25.8                    25.3                    <1
O=C(O)CC1COCO1                  OC(O)=CC1COCO1  22.2                    22.5                    <1
BrC1=NOCC1                      BrC1=CCON1      16.3                    16.3                    <1
CC(=O)C1=NOCC1                  C=C(O)C1=NOCC1  8.8                     10.1                    <1
CN(C)C1=NOCC1                   CN(C)C1=CCON1   17.6                    17.5                    <1